## Electron affinities of radicals, computed (isolated molecules, 298.15 K, ±3 kJ/mol)

| radical | anion | electron affinity (kJ/mol) |
| --- | --- | --- |
| [CH2]C(=O)OCNc1cccc(C(C)(C)C)c1 | [CH2-]C(=O)OCNc1cccc(C(C)(C)C)c1 | 198.6 |
| CC(=O)OC[N]c1cccc(C(C)(C)C)c1 | CC(=O)OC[N-]c1cccc(C(C)(C)C)c1 | 203.6 |